# Conformers of CCCOCOCOC(F)(F)F (calculated, isolated molecules, atoms numbered as in the SMILES, hydrogens last, machine-learned potential, ±0.1 kcal/mol)

conformer: shape | relative energy (kcal/mol)
- 1: C1-C2-C3-O4 62°; C2-C3-O4-C5 -177°; C3-O4-C5-O6 -70°; O4-C5-O6-C7 -68°; C5-O6-C7-O8 -70° | 0.00
- 2: C1-C2-C3-O4 -62°; C2-C3-O4-C5 178°; C3-O4-C5-O6 -69°; O4-C5-O6-C7 -64°; C5-O6-C7-O8 -74° | 0.53
- 3: C1-C2-C3-O4 63°; C2-C3-O4-C5 -173°; C3-O4-C5-O6 -69°; O4-C5-O6-C7 -65°; C5-O6-C7-O8 -76° | 0.74
- 4: C1-C2-C3-O4 63°; C2-C3-O4-C5 178°; C3-O4-C5-O6 -68°; O4-C5-O6-C7 -59°; C5-O6-C7-O8 91° | 1.70
- 5: C1-C2-C3-O4 176°; C2-C3-O4-C5 84°; C3-O4-C5-O6 72°; O4-C5-O6-C7 66°; C5-O6-C7-O8 77° | 1.78